Computed geometry (isolated molecules, Å, at the energy minimum)

CC(C)(C)[C@H]1CCC[C@H]1B(O)O, C9H19BO2:

31
CC(C)(C)[C@H]1CCC[C@H]1B(O)O C9H19BO2
B -1.0395 -0.9188 1.5894
H -1.4519 1.7950 -0.0678
H 0.1999 -2.1105 0.2254
C 1.5061 -1.1374 1.6695
C 0.2870 1.4419 -2.2310
H 2.3195 -1.6721 1.1750
H -1.3877 -0.5320 -3.0061
O -2.1075 -1.7808 1.5717
O -1.1235 0.1371 2.4501
C -1.6480 0.9692 -0.7496
H -1.2302 -1.5922 -1.6084
C 1.2306 1.0745 0.6269
H 0.1730 -1.2710 -2.6329
C -0.7212 -0.8253 -2.1935
H -1.9830 -2.5108 0.9658
H -2.2341 0.2192 -0.2181
H 1.3324 -1.6263 2.6284
H 0.4925 2.3590 -1.6793
H 1.5130 -0.4526 -0.8289
H -1.9548 0.1291 2.9302
C 1.8724 0.3502 1.8299
H -0.3743 1.6911 -3.0624
H -2.2746 1.3456 -1.5601
C 0.6644 -0.0400 -0.2658
H 1.2285 1.0764 -2.6454
H 0.4289 1.7260 0.9727
H 1.4708 0.7421 2.7615
H 1.9479 1.6916 0.0880
C -0.3609 0.3861 -1.3329
H 2.9528 0.4840 1.8568
C 0.2715 -1.1480 0.7407

Rotational constants (GHz): 1.153, 0.819, 0.635

CC(C)(C)[C@H]1CCC[C@@H]1B(O)O, C9H19BO2:

31
CC(C)(C)[C@H]1CCC[C@@H]1B(O)O C9H19BO2
H -1.1471 2.2019 2.0008
H 3.4910 1.8234 -0.1962
O 1.8240 2.4598 -1.7438
H -1.7125 0.0648 3.0646
H 0.2709 -2.9773 -1.9969
C -0.4227 1.7130 1.3473
C -0.0282 -1.9235 -0.0913
C -0.9649 -0.4383 2.4493
H -0.9611 -1.7160 -2.0331
C -2.1801 0.2376 0.3851
B 1.7863 1.3304 -0.9666
C 0.6440 0.2531 -1.0517
C 1.0299 -0.9137 -1.9841
H -2.5118 -0.7800 0.1769
H -0.2614 0.7044 -1.4742
H 1.0598 2.5421 -2.3136
H 1.0144 -0.6377 -3.0388
H -0.3805 2.2856 0.4193
H -0.0162 -0.4217 2.9881
H 0.7409 -2.5748 0.3252
H -1.2706 -1.4783 2.3360
H 0.5571 1.7665 1.8248
C 0.0127 -1.9887 -1.6190
C 0.2791 -0.4464 0.2827
H 1.1698 -0.4331 0.9159
H -2.1529 0.7840 -0.5577
H -0.9810 -2.2684 0.3068
H -2.9363 0.7091 1.0145
O 2.8366 1.1257 -0.1218
H 2.0375 -1.2634 -1.7440
C -0.8266 0.2599 1.0956

Rotational constants (GHz): 1.121, 0.768, 0.581

CC(C)(C)[C@H]1CCC[C@H]1CSc1ccccc1/N=C/c1ccco1, C21H27NOS:

51
CC(C)(C)[C@H]1CCC[C@H]1CSc1ccccc1/N=C/c1ccco1 C21H27NOS
C 0.6659 -0.1706 -0.3460
C 3.5701 -0.7377 1.4413
H 1.8769 0.3417 -3.3610
H -0.4121 -0.8043 -2.1423
C 1.7189 -0.3687 -2.5510
H 1.9037 1.4996 -0.5917
S -1.1152 -2.2627 0.1753
H 0.9517 -1.6976 1.1866
H 4.5912 1.4345 0.1157
C -3.1919 1.3036 -2.9054
H 4.3507 -0.9800 0.7203
C 2.0762 0.4576 -0.2905
C 0.3672 -0.1021 -1.8479
H -0.0415 0.4366 0.2196
H 1.3272 1.8583 1.9028
H 2.9103 -1.5989 1.5226
C -1.7720 -1.2612 1.4860
H 1.1256 0.1704 2.3663
H -4.7671 -0.6404 -5.0423
C -1.9400 -0.8880 3.8807
H 4.0511 -0.5982 2.4108
O -4.1880 -0.6939 -3.0624
C 3.8898 1.6514 0.9222
H -3.6010 1.8286 -5.0536
H 3.6633 0.3477 -1.8030
H -3.6889 -1.2899 -0.6468
C -3.5269 0.1656 -2.2335
H 3.1649 -1.2024 -1.1551
H -0.9711 -2.5727 2.9693
H -3.3996 1.6370 2.1487
C -3.3150 -0.2920 -0.8800
C 2.7999 -0.2208 -1.4596
H 1.1498 -2.2939 -0.4603
H -2.9654 0.9069 4.4754
H -1.7315 -1.2114 4.8904
H 3.4213 2.6151 0.7169
C 2.8350 0.5477 1.0517
H 1.7473 -1.3626 -2.9964
C -3.6784 1.1375 -4.2337
C -1.5136 -1.6512 2.8053
C -2.4813 -0.0676 1.2557
H 2.4121 1.1336 3.0920
C -2.6315 0.2986 3.6467
H 4.4610 1.7429 1.8473
H 0.0031 0.8959 -2.0937
C 0.5817 -1.6050 0.1687
H -2.6646 2.1408 -2.4852
C 1.8658 0.9459 2.1661
C -4.2688 -0.0863 -4.2688
C -2.8845 0.7082 2.3488
N -2.7320 0.4542 -0.0232

Rotational constants (GHz): 0.276, 0.170, 0.125